**Bond dissociation enthalpies of CC(C)(C)c1cccc(F)n1, calculated (isolated molecules, 298.15 K, ±2 kJ/mol)**

bond: radicals formed, bond dissociation enthalpy (kJ/mol)
C-F: CC(C)(C)c1ccc[c]n1 + [F], 527.6
C-H: CC(C)(C)c1cc[c]c(F)n1 + [H], 482.5
C-H: CC(C)(C)c1[c]ccc(F)n1 + [H], 474.5
C-H: CC(C)(C)c1c[c]cc(F)n1 + [H], 470.9
C-H: [CH2]C(C)(C)c1cccc(F)n1 + [H], 428.3
C-C: C[C](C)C + Fc1ccc[c]n1, 409.6
C-C: [CH3] + C[C](C)c1cccc(F)n1, 316.2